Calculated bonds broken and formed (isolated molecules, 298.15 K, bond dissociation enthalpies in kcal/mol, ±0.6 kcal/mol)

N#CCC1CCC=CC1CO + OO (hydrogen peroxide) → N#CO + OCC1C=CCCC1CO; broken C-C in N#CCC1CCC=CC1CO 122.1, O-O in OO (hydrogen peroxide) 50.1; formed C-O in N#CO 117.6, C-O in OCC1C=CCCC1CO 95.0; ΔH 172.2 - 212.6 = -40.4 kcal/mol